Electron affinities of radicals, computed (gas phase, 298.15 K, from a machine-learned potential, ±3 kJ/mol)

radical: anion; electron affinity (kJ/mol)
[CH2]C(=O)NCNC(=O)c1cccc(F)c1: [CH2-]C(=O)NCNC(=O)c1cccc(F)c1; 202.2
CC(=O)[N]CNC(=O)c1cccc(F)c1: CC(=O)[N-]CNC(=O)c1cccc(F)c1; 327.0
CC(=O)NC[N]C(=O)c1cccc(F)c1: CC(=O)NC[N-]C(=O)c1cccc(F)c1; 342.9
[CH2]C(=O)NCNC(=O)c1cccc(N(C)C)c1: [CH2-]C(=O)NCNC(=O)c1cccc(N(C)C)c1; 198.6
CC(=O)[N]CNC(=O)c1cccc(N(C)C)c1: CC(=O)[N-]CNC(=O)c1cccc(N(C)C)c1; 316.1
CC(=O)NC[N]C(=O)c1cccc(N(C)C)c1: CC(=O)NC[N-]C(=O)c1cccc(N(C)C)c1; 317.6
[CH2]C(=O)NCNC(=O)c1cccc(O)c1: [CH2-]C(=O)NCNC(=O)c1cccc(O)c1; 199.5
CC(=O)[N]CNC(=O)c1cccc(O)c1: CC(=O)[N-]CNC(=O)c1cccc(O)c1; 320.5
CC(=O)NC[N]C(=O)c1cccc(O)c1: CC(=O)NC[N-]C(=O)c1cccc(O)c1; 335.1
CC(=O)NCNC(=O)c1cccc([O])c1: CC(=O)NCNC(=O)c1cccc([O-])c1; 263.8
[CH2]C(=O)NCNC(=O)c1cccc(S(C)(=O)=O)c1: [CH2-]C(=O)NCNC(=O)c1cccc(S(C)(=O)=O)c1; 234.4
CC(=O)[N]CNC(=O)c1cccc(S(C)(=O)=O)c1: CC(=O)[N-]CNC(=O)c1cccc(S(C)(=O)=O)c1; 347.7
CC(=O)NC[N]C(=O)c1cccc(S(C)(=O)=O)c1: CC(=O)NC[N-]C(=O)c1cccc(S(C)(=O)=O)c1; 357.3
[CH2]S(=O)(=O)c1cccc(C(=O)NCNC(C)=O)c1: [CH2-]S(=O)(=O)c1cccc(C(=O)NCNC(C)=O)c1; 254.5
[CH2]C(=O)NCNC(=O)c1cccc([N+](=O)[O-])c1: [CH2-]C(=O)NCNC(=O)c1cccc([N+](=O)[O-])c1; 211.0
CC(=O)[N]CNC(=O)c1cccc([N+](=O)[O-])c1: CC(=O)[N-]CNC(=O)c1cccc([N+](=O)[O-])c1; 342.9
CC(=O)NC[N]C(=O)c1cccc([N+](=O)[O-])c1: CC(=O)NC[N-]C(=O)c1cccc([N+](=O)[O-])c1; 368.8
[CH2]C(=O)Nc1cccc(C(=O)NCC(=O)O)c1: [CH2-]C(=O)Nc1cccc(C(=O)NCC(=O)O)c1; 242.0
CC(=O)[N]c1cccc(C(=O)NCC(=O)O)c1: CC(=O)[N-]c1cccc(C(=O)NCC(=O)O)c1; 321.6
CC(=O)Nc1cccc(C(=O)[N]CC(=O)O)c1: CC(=O)Nc1cccc(C(=O)[N-]CC(=O)O)c1; 381.2
CC(=O)Nc1cccc(C(=O)N[CH]C(=O)O)c1: CC(=O)Nc1cccc(C(=O)N[CH-]C(=O)O)c1; 192.4
CC(=O)Nc1cccc(C(=O)NCC([O])=O)c1: CC(=O)Nc1cccc(C(=O)NCC(=O)[O-])c1; 405.6